## Geometry, calculated (isolated molecules, Å, at the energy minimum)

### CS/N=C\C=C/C(F)(F)F, C5H6F3NS

16
C5H6F3NS
C -0.27 -0.31 1.01
C 0.02 -1.25 1.93
H -1.68 3.53 -2.45
S -1.09 1.87 -0.91
C -0.96 2.71 -2.48
C 0.34 -0.20 -0.30
H 0.04 3.10 -2.61
F 2.27 -1.84 1.50
F 0.74 -3.12 0.69
H -0.48 -1.27 2.88
H -1.03 0.42 1.27
N 0.07 0.68 -1.20
C 1.04 -2.33 1.73
H -1.22 2.03 -3.29
F 1.12 -3.10 2.81
H 1.10 -0.92 -0.58

Rotational constants (GHz): 3.865, 0.411, 0.398

### CS/N=C\C=C\C(F)(F)F, C5H6F3NS

16
C5H6F3NS
C 0.45 0.62 -0.77
H 3.33 1.76 1.83
C 2.37 1.97 2.29
S 1.14 0.81 1.71
H 2.06 2.99 2.07
F -2.34 -2.41 0.04
H 2.44 1.83 3.36
C -2.25 -2.06 -1.24
N 1.20 1.22 0.07
H 0.55 0.94 -1.81
C -1.25 -0.98 -1.48
C -0.52 -0.43 -0.50
H -1.15 -0.67 -2.51
H -0.64 -0.77 0.52
F -1.94 -3.16 -1.94
F -3.47 -1.67 -1.64

Rotational constants (GHz): 3.344, 0.388, 0.371

### CS/N=C/C=C/[C@@H]1CO1, C6H9NOS

18
C6H9NOS
C -0.96 1.28 0.25
C -0.19 0.19 0.35
H -0.92 1.90 -0.63
O -2.00 3.11 1.52
C -1.90 1.70 1.30
N 1.44 -1.27 -0.56
C -3.12 2.44 0.96
H 3.64 -2.96 -0.16
H -3.98 2.36 1.62
C 0.73 -0.21 -0.70
H -0.22 -0.44 1.23
H -1.90 1.10 2.21
H 3.90 -3.54 -1.82
H 0.78 0.42 -1.59
C 3.16 -3.17 -1.11
H -3.33 2.67 -0.07
S 2.49 -1.67 -1.82
H 2.38 -3.91 -0.98

Rotational constants (GHz): 8.599, 0.365, 0.359

### CS/N=C\C=C\[C@@H]1CO1, C6H9NOS

18
C6H9NOS
H 3.46 -1.91 2.61
H 0.74 0.66 -0.21
H 1.81 -2.72 2.67
O 1.87 -0.71 3.35
C -1.30 -0.13 -0.26
H -2.88 2.44 -2.95
N -1.79 0.45 -1.29
C -2.03 1.95 -3.42
S -0.82 1.50 -2.19
H -1.98 -0.80 0.27
C 0.43 -0.71 1.36
C 2.38 -1.80 2.60
H -0.26 -1.38 1.86
H 2.46 0.09 1.48
C 1.79 -0.64 1.92
C 0.04 -0.01 0.28
H -2.36 1.07 -3.97
H -1.54 2.65 -4.10

Rotational constants (GHz): 6.311, 0.425, 0.410

### CS/N=C/C=C/CC(C)=O, C7H11NOS

21
C7H11NOS
H 0.89 -0.50 -0.74
C -1.58 -3.32 2.53
H -2.08 -3.38 3.48
C -1.01 -0.30 0.17
O -2.04 -0.99 2.67
H -0.30 -2.31 0.37
C 0.23 1.56 -0.81
H -0.53 -3.61 2.65
H -1.99 -2.19 -0.06
H 3.20 4.61 -2.89
H -1.80 0.39 0.45
C -1.64 -1.92 1.99
N 1.29 1.96 -1.42
C -1.20 -1.73 0.55
H 3.76 3.23 -1.91
H -2.02 -4.02 1.82
S 1.39 3.60 -1.78
C 0.07 0.16 -0.46
H -0.58 2.24 -0.53
H 2.96 2.95 -3.48
C 2.99 3.58 -2.59

Rotational constants (GHz): 4.966, 0.289, 0.281

### CS/N=C/C=C/CCO, C6H11NOS

20
C6H11NOS
H -2.26 0.90 -2.61
C 3.45 -2.59 2.09
C -0.68 0.71 -1.19
H -2.26 2.93 -1.18
C -2.77 2.02 -0.85
H 4.49 -2.71 2.38
H -0.76 -1.00 0.06
H 1.89 0.53 -0.48
H -1.86 1.71 0.83
C 1.26 -0.24 -0.05
H 3.12 -3.46 1.53
H 2.84 -2.46 2.98
N 1.72 -1.16 0.72
H -3.82 2.10 -1.14
O -2.76 1.91 0.56
C -2.14 0.80 -1.53
C -0.15 -0.22 -0.38
S 3.38 -1.13 1.06
H -2.66 -0.10 -1.20
H -0.03 1.48 -1.60

Rotational constants (GHz): 4.523, 0.390, 0.379